**Conformers (calculated, isolated molecules, atoms numbered as in the SMILES, hydrogens last, machine-learned potential, ±0.4 kJ/mol)**

C=C[C@H]([P@](C)c1nccc(OC)n1)C(F)(F)CN:

| conformer | shape | energy above the lowest (kJ/mol) |
| --- | --- | --- |
| 1 | C1-C2-C3-P4 -101°; C2-C3-P4-C5 74°; C3-P4-C6-N7 118°; C9-C10-O11-C12 180°; C2-C3-C14-F15 56° | 0.0 |
| 2 | C1-C2-C3-P4 -102°; C2-C3-P4-C5 -90°; C3-P4-C6-N7 -45°; C9-C10-O11-C12 180°; C2-C3-C14-F15 61°; hydrogen bond N18-H···N7 2.24 Å | 1.3 |
| 3 | C1-C2-C3-P4 108°; C2-C3-P4-C5 -93°; C3-P4-C6-N7 137°; C9-C10-O11-C12 -179°; C2-C3-C14-F15 174° | 5.6 |
| 4 | C1-C2-C3-P4 -106°; C2-C3-P4-C5 50°; C3-P4-C6-N7 -89°; C9-C10-O11-C12 179°; C2-C3-C14-F15 47° | 6.5 |
| 5 | C1-C2-C3-P4 -111°; C2-C3-P4-C5 -173°; C3-P4-C6-N7 -2°; C9-C10-O11-C12 -179°; C2-C3-C14-F15 -172° | 10.1 |

C=C[C@H]([P@@](C)c1nccc(OC)n1)C(F)(F)CN:

| conformer | shape | energy above the lowest (kJ/mol) |
| --- | --- | --- |
| 1 | C1-C2-C3-P4 -98°; C2-C3-P4-C5 -32°; C3-P4-C6-N7 53°; C9-C10-O11-C12 -180°; C2-C3-C14-F15 63° | 0.0 |
| 2 | C1-C2-C3-P4 -103°; C2-C3-P4-C5 -36°; C3-P4-C6-N7 -131°; C9-C10-O11-C12 -179°; C2-C3-C14-F15 -173° | 2.2 |
| 3 | C1-C2-C3-P4 -105°; C2-C3-P4-C5 -39°; C3-P4-C6-N7 -130°; C9-C10-O11-C12 -178°; C2-C3-C14-F15 179° | 2.8 |
| 4 | C1-C2-C3-P4 -101°; C2-C3-P4-C5 -32°; C3-P4-C6-N7 -133°; C9-C10-O11-C12 -179°; C2-C3-C14-F15 -52° | 7.8 |
| 5 | C1-C2-C3-P4 -108°; C2-C3-P4-C5 77°; C3-P4-C6-N7 -82°; C9-C10-O11-C12 180°; C2-C3-C14-F15 -49° | 10.5 |

C#C[C@H]1C[C@H](C(=O)O)OC1=O:

| conformer | shape | energy above the lowest (kJ/mol) |
| --- | --- | --- |
| 1 | C4-C5-C6-O7 -84°; C5-C6-O8-H17 -176° | 0.0 |
| 2 | C4-C5-C6-O7 93°; C5-C6-O8-H17 178° | 2.0 |
| 3 | C4-C5-C6-O7 50°; C5-C6-O8-H17 2° | 4.4 |
| 4 | C4-C5-C6-O7 -96°; C5-C6-O8-H17 -177° | 5.1 |

FC(F)[C@H]1C[C@H](Cl)[C@H]2[C@@H]3CCO[C@@H]3NC[C@]2(C(F)F)C1:

| conformer | shape | energy above the lowest (kJ/mol) |
| --- | --- | --- |
| 1 | F1-C2-C4-C5 62°; C15-C16-C17-F18 174° | 0.0 |
| 2 | F1-C2-C4-C5 179°; C15-C16-C17-F18 -65°; C2 on C4 axial; Cl7 on C6 equatorial; C9 on C8 equatorial; C15 on C16 equatorial; C17 on C16 axial; C6 on C8 equatorial; C10 on C9 equatorial; O12 on C13 axial; C17 on C16 axial; C20 on C16 equatorial | 6.7 |
| 3 | F1-C2-C4-C5 -62°; C15-C16-C17-F18 -59° | 9.1 |
| 4 | F1-C2-C4-C5 113°; C15-C16-C17-F18 -65°; C2 on C4 axial; Cl7 on C6 equatorial; C9 on C8 equatorial; C15 on C16 equatorial; C17 on C16 axial; C6 on C8 equatorial; C10 on C9 equatorial; O12 on C13 axial; C17 on C16 axial; C20 on C16 equatorial | 15.7 |
| 5 | F1-C2-C4-C5 -179°; C15-C16-C17-F18 -35° | 16.4 |

FC(F)[C@H]1C[C@@H](Cl)[C@H]2[C@H]3CCO[C@H]3NC[C@@]2(C(F)F)C1:

| conformer | shape | energy above the lowest (kJ/mol) |
| --- | --- | --- |
| 1 | F1-C2-C4-C5 179°; C15-C16-C17-F18 67° | 0.0 |
| 2 | F1-C2-C4-C5 58°; C15-C16-C17-F18 55°; C2 on C4 equatorial; Cl7 on C6 equatorial; C9 on C8 axial; C15 on C16 equatorial; C17 on C16 axial; C6 on C8 equatorial; C10 on C9 axial; O12 on C13 equatorial; C17 on C16 equatorial; C20 on C16 axial | 4.8 |
| 3 | F1-C2-C4-C5 -64°; C15-C16-C17-F18 -179° | 8.4 |

C[C@H]1C[C@](C)([N+](=O)[O-])[C@H](Sc2ccccn2)C[C@H]1[Si](C)(C)C:

| conformer | shape | energy above the lowest (kJ/mol) |
| --- | --- | --- |
| 1 | C3-C4-N6-O7 -136°; C4-C9-S10-C11 119°; C9-S10-C11-C12 177°; C17-C18-Si19-C20 -33°; C1 on C2 equatorial; C5 on C4 equatorial; N6 on C4 axial; S10 on C9 equatorial; Si19 on C18 axial | 0.0 |
| 2 | C3-C4-N6-O7 -146°; C4-C9-S10-C11 142°; C9-S10-C11-C12 -66°; C17-C18-Si19-C20 -32°; C1 on C2 equatorial; C5 on C4 equatorial; N6 on C4 axial; S10 on C9 equatorial; Si19 on C18 axial | 25.7 |